Computed forces (±9 kJ/mol/nm), one bond to hydrogen stretched or pressed. Atoms in the order of the SMILES, hydrogens last

molecule	bond	relaxed length (nm)	length (nm)	force on H, away from its neighbour (kJ/mol/nm)	energy above the relaxed shape (kJ/mol)
OCC/C=C/C=C/C=C/C(F)F	C7–H21	0.1085	0.0956	6293	35.9
C=C(C)C[C@H](O)[C@@H](O)c1ccc(OC)cc1	C7–H26	0.1095	0.1205	-2443	15.0